**Conformers of c1n[nH]cc1O[C@@H]1CCC[C@@H]2CNCN[C@@H]21 (calculated, isolated molecules, atoms numbered as in the SMILES, hydrogens last, ±0.004 eV)**

conformer: shape | relative energy (eV)
1: C4-C5-O6-C7 -180°; C5-O6-C7-C8 -79°; O6 on C7 axial; C12 on C11 axial; N15 on C16 equatorial; C10 on C11 equatorial; C7 on C16 axial | 0.000
2: C4-C5-O6-C7 -51°; C5-O6-C7-C8 -69°; O6 on C7 axial; C12 on C11 axial; N15 on C16 equatorial; C10 on C11 equatorial; C7 on C16 axial | 0.035
3: C4-C5-O6-C7 60°; C5-O6-C7-C8 15°; O6 on C7 equatorial; C12 on C11 equatorial; N15 on C16 axial; C10 on C11 axial; C7 on C16 equatorial | 0.038
4: C4-C5-O6-C7 5°; C5-O6-C7-C8 -160° | 0.073
5: C4-C5-O6-C7 -168°; C5-O6-C7-C8 -166° | 0.073